Isomers (computed, isolated molecules, 298.15 K, ±0.3 kcal/mol):

C13H15N5:

isomer                         enthalpy above the lowest of these (kcal/mol)
CN(C)Cc1cnnc(/C=N/c2ccccc2)n1  0.0
CN(C)Cc1cnnc(/C=N\c2ccccc2)n1  2.6

C11H24N2OSi:

isomer                                            enthalpy above the lowest of these (kcal/mol)
C[Si](C)(C)[C@@H](O)[C@@H]1CN[C@H]2NCC[C@H]2C1    0.0
C[Si](C)(C)[C@@H](O)[C@@H]1CN[C@@H]2NCC[C@@H]2C1  2.2
C[Si](C)(C)[C@@H](O)[C@@H]1CN[C@H]2NCC[C@@H]2C1   2.3
C[Si](C)(C)[C@@H](O)[C@H]1CN[C@@H]2NCC[C@H]2C1    2.5